Relaxed molecules, calculated positions (Å). Atoms in no particular order

atom x y z
C1 -1.786 0.756 -0.832
O2 -2.693 1.412 -1.609
H3 -1.392 -0.933 -2.113
H4 -2.121 0.740 -3.486
C5 -0.257 -1.021 -0.296
C6 3.106 -0.363 0.464
C7 -3.007 0.824 -2.854
C8 0.061 -0.435 0.920
H9 0.216 -1.954 -0.576
C10 -1.482 1.362 0.389
C11 1.080 -1.037 1.848
C12 2.422 -0.297 1.821
H13 2.256 0.746 2.100
H14 -1.972 2.291 0.642
C15 -1.174 -0.443 -1.178
H16 1.243 -2.082 1.575
C17 -0.572 0.771 1.246
H18 -3.727 1.483 -3.325
H19 -0.348 1.251 2.190
H20 3.074 -0.726 2.584
H21 3.300 -1.397 0.178
H22 4.056 0.167 0.476
H23 2.481 0.084 -0.309
H24 0.690 -1.032 2.868
H25 -3.450 -0.165 -2.724

Bonds of each atom but hydrogen, with their lengths:
C1: O2 1.363, C10 1.397, C15 1.390
O2: C1 1.363, C7 1.412
C5: C8 1.387, H9 1.083, C15 1.397
C6: C12 1.521, H21 1.090, H22 1.088, H23 1.090
C7: O2 1.412, H4 1.092, H18 1.084, H25 1.091
C8: C5 1.387, C11 1.504, C17 1.401
C10: C1 1.397, H14 1.080, C17 1.383
C11: C8 1.504, C12 1.533, H16 1.092, H24 1.092
C12: C6 1.521, C11 1.533, H13 1.092, H20 1.091
C15: C1 1.390, H3 1.078, C5 1.397
C17: C8 1.401, C10 1.383, H19 1.082

Aromatic bonds: C1:C10, C1:C15, C5:C8, C5:C15, C8:C17, C10:C17

SMILES: CCCc1ccc(OC)cc1

Atoms in the order of the SMILES: C6, C12, C11, C8, C5, C15, C1, O2, C7, C10, C17


atom x y z
C1 -3.281 0.192 0.034
C2 -0.123 -1.229 1.208
H3 2.502 2.734 -0.455
C4 2.158 0.597 -0.013
C5 1.921 1.859 -0.714
C6 1.857 -0.712 -0.673
O7 1.019 1.410 0.300
O8 -2.204 -0.236 0.874
C9 -1.211 -0.862 0.226
H10 2.762 -1.109 -1.133
S11 1.330 -1.997 0.481
H12 -3.747 -0.663 -0.449
O13 -1.218 -1.080 -0.956
H14 1.097 -0.584 -1.440
H15 1.520 1.830 -1.720
H16 2.905 0.577 0.774
H17 -3.983 0.690 0.692
H18 0.135 -0.337 1.775
H19 -2.914 0.877 -0.725
H20 -0.527 -1.957 1.911

Bonds of each atom but hydrogen, with their lengths:
C1: O8 1.431, H12 1.087, H17 1.083, H19 1.086
C2: C9 1.511, S11 1.797, H18 1.088, H20 1.090
C4: C5 1.463, C6 1.497, O7 1.434, H16 1.085
C5: H3 1.082, C4 1.463, O7 1.429, H15 1.083
C6: C4 1.497, H10 1.090, S11 1.806, H14 1.087
O7: C4 1.434, C5 1.429
O8: C1 1.431, C9 1.341
C9: C2 1.511, O8 1.341, O13 1.202
S11: C2 1.797, C6 1.806
O13: C9 1.202

Double bond: C9=O13

SMILES: COC(=O)CSC[C@H]1CO1

Atoms in the order of the SMILES: C1, O8, C9, O13, C2, S11, C6, C4, C5, O7


atom x y z
C1 -0.879 0.605 3.133
O2 -1.821 -0.089 -2.213
H3 -1.702 0.450 2.436
H4 -0.882 -2.145 1.890
O5 1.771 -0.148 3.442
H6 -1.780 1.291 -4.436
C7 -0.675 0.269 -2.295
C8 1.927 0.550 0.296
C9 -0.037 -2.062 2.573
H10 -1.289 -0.381 -4.752
C11 0.815 0.076 0.924
O12 -0.077 0.663 -3.427
H13 2.178 1.072 -1.883
H14 -0.602 1.656 3.143
P15 0.551 -0.366 2.646
H16 0.775 -2.698 2.229
H17 -1.184 0.306 4.135
H18 2.872 0.743 0.770
C19 -0.930 0.630 -4.579
C20 1.569 0.717 -1.072
H21 -0.314 0.966 -5.405
H22 -0.338 -2.376 3.571
C23 0.265 0.333 -1.169
O24 -0.212 -0.061 0.038

Bonds of each atom but hydrogen, with their lengths:
C1: H3 1.090, H14 1.087, P15 1.796, H17 1.089
O2: C7 1.203
O5: P15 1.473
C7: O2 1.203, O12 1.340, C23 1.468
C8: C11 1.362, H18 1.075, C20 1.424
C9: H4 1.090, P15 1.797, H16 1.087, H22 1.089
C11: C8 1.362, P15 1.797, O24 1.363
O12: C7 1.340, C19 1.434
P15: C1 1.796, O5 1.473, C9 1.797, C11 1.797
C19: H6 1.086, H10 1.087, O12 1.434, H21 1.084
C20: C8 1.424, H13 1.075, C23 1.363
C23: C7 1.468, C20 1.363, O24 1.356
O24: C11 1.363, C23 1.356

Double bonds: O2=C7, O5=P15
Aromatic bonds: C8:C11, C8:C20, C11:O24, C20:C23, C23:O24

SMILES: COC(=O)c1ccc(P(C)(C)=O)o1

Atoms in the order of the SMILES: C19, O12, C7, O2, C23, C20, C8, C11, P15, C9, C1, O5, O24


atom x y z
H1 -0.827 3.524 -2.977
H2 -1.581 0.521 -2.007
H3 0.382 -2.048 -0.646
O4 2.950 -1.409 -1.198
H5 2.098 1.341 -1.796
H6 -1.778 0.719 -0.252
H7 0.876 0.092 -1.980
O8 3.603 -0.847 0.868
H9 0.927 3.355 -3.020
H10 -2.418 1.943 -1.352
N11 -2.793 -2.161 2.627
C12 0.008 0.138 1.901
H13 -2.890 -1.945 3.604
P14 -0.032 2.204 -1.102
H15 0.435 1.047 2.303
C16 1.688 0.260 0.018
C17 2.795 -0.743 -0.207
C18 0.551 -0.423 0.748
H19 2.081 1.042 0.668
H20 -2.909 -3.146 2.457
C21 1.237 0.873 -1.308
H22 -1.499 0.018 3.423
C23 -0.025 -1.591 0.247
C24 -1.115 -2.176 0.874
H25 4.243 -1.539 0.659
H26 -1.553 -3.078 0.467
H27 -0.102 2.011 -3.555
C28 -1.597 1.244 -1.189
C29 -0.005 2.824 -2.833
C30 -1.661 -1.606 2.027
C31 -1.085 -0.440 2.534

Bonds of each atom but hydrogen, with their lengths:
O4: C17 1.204
O8: C17 1.349, H25 0.965
N11: H13 1.005, H20 1.006, C30 1.396
C12: H15 1.082, C18 1.392, C31 1.389
P14: C21 1.851, C28 1.838, C29 1.839
C16: C17 1.511, C18 1.514, H19 1.090, C21 1.529
C17: O4 1.204, O8 1.349, C16 1.511
C18: C12 1.392, C16 1.514, C23 1.395
C21: H5 1.095, H7 1.092, P14 1.851, C16 1.529
C23: H3 1.083, C18 1.395, C24 1.387
C24: C23 1.387, H26 1.082, C30 1.397
C28: H2 1.092, H6 1.089, H10 1.091, P14 1.838
C29: H1 1.089, H9 1.089, P14 1.839, H27 1.092
C30: N11 1.396, C24 1.397, C31 1.396
C31: C12 1.389, H22 1.082, C30 1.396

Double bond: O4=C17
Aromatic bonds: C12:C18, C12:C31, C18:C23, C23:C24, C24:C30, C30:C31

SMILES: CP(C)C[C@H](C(=O)O)c1ccc(N)cc1

Atoms in the order of the SMILES: C29, P14, C28, C21, C16, C17, O4, O8, C18, C23, C24, C30, N11, C31, C12


atom x y z
N1 1.478 -0.581 -0.475
H2 -1.405 -0.284 1.234
H3 2.184 0.048 -0.832
C4 -0.522 0.662 -1.167
N5 1.009 2.240 1.469
C6 -0.449 -2.206 2.699
C7 0.316 0.151 0.009
O8 0.268 -1.316 1.869
N9 -1.292 2.470 -4.009
H10 -0.821 -3.060 2.128
H11 1.115 1.147 -2.500
H12 -1.292 -1.699 3.176
H13 -1.418 1.152 -0.784
H14 0.591 2.494 -1.488
C15 -0.600 2.113 -3.154
C16 -0.532 -0.810 0.833
C17 0.694 1.307 0.862
H18 -0.827 -0.207 -1.749
C19 0.244 1.634 -2.062
H20 0.239 -2.555 3.464
H21 1.890 -1.082 0.304
H22 -0.871 -1.617 0.174

Bonds of each atom but hydrogen, with their lengths:
N1: H3 1.011, C7 1.456, H21 1.014
C4: C7 1.532, H13 1.091, H18 1.089, C19 1.527
N5: C17 1.157
C6: O8 1.412, H10 1.093, H12 1.093, H20 1.086
C7: N1 1.456, C4 1.532, C16 1.524, C17 1.486
O8: C6 1.412, C16 1.403
N9: C15 1.156
C15: N9 1.156, C19 1.461
C16: H2 1.095, C7 1.524, O8 1.403, H22 1.096
C17: N5 1.157, C7 1.486
C19: C4 1.527, H11 1.090, H14 1.091, C15 1.461

Triple bonds: N5#C17, N9#C15

SMILES: COC[C@](N)(C#N)CCC#N

Atoms in the order of the SMILES: C6, O8, C16, C7, N1, C17, N5, C4, C19, C15, N9


atom x y z
Cl1 -3.142 -0.765 1.113
C2 0.485 0.641 0.954
O3 -0.796 -0.956 0.028
C4 -1.536 -0.271 0.926
H5 1.340 1.256 1.166
O6 0.476 0.512 -2.317
N7 1.287 -0.343 -2.156
C8 0.444 -0.383 0.065
C9 -0.820 0.711 1.531
O10 1.367 -0.922 -0.728
H11 -1.181 1.387 2.283
O12 2.076 -0.867 -2.866

Bonds of each atom but hydrogen, with their lengths:
Cl1: C4 1.691
C2: H5 1.074, C8 1.357, C9 1.429
O3: C4 1.350, C8 1.366
C4: Cl1 1.691, O3 1.350, C9 1.358
O6: N7 1.189
N7: O6 1.189, O10 1.543, O12 1.184
C8: C2 1.357, O3 1.366, O10 1.331
C9: C2 1.429, C4 1.358, H11 1.074
O10: N7 1.543, C8 1.331
O12: N7 1.184

Double bond: N7=O12
Aromatic bonds: C2:C8, C2:C9, O3:C4, O3:C8, C4:C9

SMILES: O=[N+]([O-])Oc1ccc(Cl)o1

Atoms in the order of the SMILES: O12, N7, O6, O10, C8, C2, C9, C4, Cl1, O3


atom x y z
H1 1.616 0.720 -0.314
H2 1.226 0.298 3.256
O3 -0.438 0.411 -2.524
H4 -1.337 0.666 -2.749
O5 0.541 -1.540 -1.316
H6 -1.386 -0.440 1.295
O7 1.431 0.559 2.355
O8 -1.751 -0.587 -0.593
O9 -0.742 -0.261 1.998
P10 -0.401 -0.286 -1.095
H11 0.079 -2.288 -1.703
H12 0.196 1.738 -0.114
B13 0.394 0.295 1.517
C14 0.571 0.716 -0.010

Bonds of each atom but hydrogen, with their lengths:
O3: H4 0.961, P10 1.590
O5: P10 1.584, H11 0.961
O7: H2 0.960, B13 1.359
O8: P10 1.471
O9: H6 0.970, B13 1.353
P10: O3 1.590, O5 1.584, O8 1.471, C14 1.768
B13: O7 1.359, O9 1.353, C14 1.594
C14: H1 1.088, P10 1.768, H12 1.094, B13 1.594

Double bond: O8=P10

SMILES: O=P(O)(O)CB(O)O

Atoms in the order of the SMILES: O8, P10, O5, O3, C14, B13, O9, O7


atom x y z
H1 1.275 -0.419 -1.570
H2 1.861 -2.656 -0.068
O3 0.657 0.274 -1.279
H4 0.782 -3.088 -1.208
C5 -0.095 -0.322 -0.311
H6 -1.635 0.025 1.082
H7 -1.196 2.358 1.523
H8 0.353 1.515 1.605
H9 0.550 2.242 -0.659
H10 -1.818 0.910 -0.438
H11 -0.467 -2.081 0.788
C12 -1.098 0.582 0.314
O13 0.013 2.740 -0.035
C14 -0.454 1.822 0.933
N15 1.152 -2.300 -0.695
C16 0.121 -1.601 0.016

Bonds of each atom but hydrogen, with their lengths:
O3: H1 0.973, C5 1.363
C5: O3 1.363, C12 1.488, C16 1.338
C12: C5 1.488, H6 1.090, H10 1.092, C14 1.528
O13: H9 0.962, C14 1.413
C14: H7 1.089, H8 1.094, C12 1.528, O13 1.413
N15: H2 1.011, H4 1.010, C16 1.434
C16: C5 1.338, H11 1.083, N15 1.434

Double bond: C5=C16

SMILES: N/C=C(\O)CCO

Atoms in the order of the SMILES: N15, C16, C5, O3, C12, C14, O13